Calculated positions (Å) and forces (eV/Å, ±0.009), distorted molecules. Atoms in the order of the SMILES, hydrogens last

## COc1ccc([C@@H](O)CC(=O)CO)cc1

Energy above the relaxed shape: 1.600 eV

C1: at (5.148, 0.707, 0.532); force (2.571, -2.135, 0.865)
O2: at (4.286, 0.817, -0.515); force (-1.202, -0.108, -1.517)
C3: at (3.030, 0.291, -0.382); force (1.070, -0.999, 2.961)
C4: at (2.190, 0.329, -1.424); force (0.097, 1.445, -3.889)
C5: at (0.871, -0.064, -1.411); force (0.189, -0.271, 1.941)
C6: at (0.334, -0.527, -0.233); force (1.382, -0.397, 1.817)
C7: at (-1.098, -0.965, -0.089); force (1.889, -1.438, 0.015)
O8: at (-1.172, -1.940, 1.004); force (-1.886, 1.172, -1.368)
C9: at (-1.979, 0.195, 0.039); force (-1.271, 3.167, 0.306)
C10: at (-3.485, -0.135, -0.016); force (4.460, 2.142, 0.657)
O11: at (-3.758, -1.255, 0.192); force (-2.302, -3.938, 0.393)
C12: at (-4.434, 0.939, -0.182); force (-0.336, 1.787, -0.790)
O13: at (-5.721, 0.473, -0.150); force (-1.224, 5.099, -1.129)
C14: at (1.244, -0.621, 0.879); force (-3.001, -1.815, 1.827)
C15: at (2.571, -0.324, 0.840); force (-1.052, 1.850, -4.099)
H16: at (4.860, 1.228, 1.396); force (-0.537, 1.363, 1.051)
H17: at (6.163, 1.029, 0.195); force (-0.989, -0.102, 0.240)
H18: at (5.275, -0.344, 0.954); force (-0.189, 0.773, -0.983)
H19: at (2.536, 0.761, -2.400); force (-0.001, -0.384, 1.143)
H20: at (0.269, 0.074, -2.245); force (-0.856, 0.078, -1.554)
H21: at (-1.320, -1.424, -1.037); force (-0.361, -0.777, -0.364)
H22: at (-2.149, -2.118, 0.977); force (1.236, -0.154, 0.366)
H23: at (-1.740, 0.700, 1.009); force (-0.437, -0.213, -0.544)
H24: at (-1.780, 0.990, -0.747); force (0.097, -0.995, 0.751)
H25: at (-4.217, 1.422, -1.160); force (-0.139, -0.159, 0.411)
H26: at (-4.235, 1.726, 0.580); force (-0.111, -0.471, -0.256)
H27: at (-5.711, -0.387, 0.055); force (0.101, -5.164, 1.235)
H28: at (0.799, -1.063, 1.876); force (0.950, 0.954, -2.152)
H29: at (3.148, -0.347, 1.661); force (1.852, -0.312, 2.667)

## CC(=O)OCC#COc1ccccc1

Energy above the relaxed shape: 6.017 eV

C1: at (-0.306, 0.565, -4.115); force (4.611, 0.399, 6.474)
C2: at (-0.608, 1.213, -2.691); force (-0.093, -0.287, 0.495)
O3: at (0.209, 1.669, -1.821); force (-3.868, -1.886, -3.649)
O4: at (-2.028, 1.095, -2.630); force (2.409, 1.331, 2.131)
C5: at (-2.503, 1.526, -1.257); force (-1.773, 2.457, -3.887)
C6: at (-2.158, 0.609, -0.347); force (3.979, -9.851, 11.866)
C7: at (-1.780, -0.160, 0.755); force (-2.420, 5.010, -7.758)
O8: at (-1.333, -1.091, 1.570); force (-0.837, 0.960, -1.132)
C9: at (0.066, -1.059, 1.934); force (-3.066, 3.690, -4.668)
C10: at (0.221, -1.877, 2.936); force (6.166, -0.964, 4.584)
C11: at (1.633, -1.852, 3.542); force (-7.274, 9.645, -12.780)
C12: at (2.438, -1.069, 2.724); force (5.707, 0.622, 3.098)
C13: at (2.188, -0.120, 1.744); force (-3.512, -0.861, -2.273)
C14: at (0.901, -0.114, 1.155); force (1.312, -2.963, 4.874)
H15: at (-0.446, -0.472, -4.101); force (-0.237, -1.378, 0.250)
H16: at (0.751, 0.830, -4.119); force (0.200, -0.485, -0.990)
H17: at (-0.803, 0.998, -4.820); force (-3.072, 2.678, -4.068)
H18: at (-1.996, 2.434, -1.021); force (0.089, 1.041, -0.180)
H19: at (-3.596, 1.672, -1.379); force (0.709, 0.010, 0.021)
H20: at (-0.446, -2.430, 3.527); force (-1.521, -0.425, -0.234)
H21: at (1.940, -2.462, 4.092); force (4.535, -8.890, 8.729)
H22: at (3.598, -0.993, 3.031); force (-2.518, -0.587, -0.463)
H23: at (2.835, 0.445, 1.125); force (1.542, 0.367, 0.528)
H24: at (0.688, 0.577, 0.397); force (-1.070, 0.367, -0.966)

## CC(=O)Cc1ncccc1O

Energy above the relaxed shape: 0.444 eV

C1: at (1.838, -0.801, -2.205); force (-0.530, 1.620, 0.156)
C2: at (1.721, -0.839, -0.713); force (1.086, 1.921, 0.929)
O3: at (2.560, -0.269, 0.008); force (-0.865, -0.942, -0.840)
C4: at (0.483, -1.396, -0.080); force (-1.186, -0.300, -1.668)
C5: at (-0.507, -0.276, 0.300); force (2.961, -2.008, 0.046)
N6: at (-1.553, -0.182, -0.418); force (-2.857, 0.989, -1.231)
C7: at (-2.452, 0.775, -0.069); force (-1.580, -0.370, -1.218)
C8: at (-2.303, 1.591, 1.027); force (1.223, 0.155, 0.492)
C9: at (-1.092, 1.463, 1.779); force (-2.751, 1.630, -0.059)
C10: at (-0.207, 0.528, 1.374); force (1.176, 0.612, 1.368)
O11: at (0.929, 0.451, 2.098); force (0.967, -0.690, -0.312)
H12: at (2.711, -0.217, -2.529); force (-0.314, -0.346, 0.234)
H13: at (0.910, -0.347, -2.635); force (0.636, -0.347, 0.415)
H14: at (1.876, -1.791, -2.547); force (0.146, -1.388, -0.722)
H15: at (0.767, -1.962, 0.771); force (0.221, -0.495, 0.895)
H16: at (-0.042, -2.061, -0.818); force (0.375, 0.601, 0.807)
H17: at (-3.388, 0.841, -0.712); force (1.417, -0.105, 0.864)
H18: at (-3.036, 2.364, 1.246); force (0.154, -0.285, 0.070)
H19: at (-0.921, 2.126, 2.639); force (0.162, -0.526, -0.490)
H20: at (1.660, 0.074, 1.552); force (-0.442, 0.274, 0.262)